# Reaction enthalpies from bond strengths, calculated (gas phase, 298.15 K, bond dissociation enthalpies in kcal/mol, ±0.7 kcal/mol)

O=C(CCO)Nc1cccc(-c2ccccc2)c1 + C (methane) → CC(=O)CCO + Nc1cccc(-c2ccccc2)c1: ΔH 13.1 kcal/mol
  broken: C-N in O=C(CCO)Nc1cccc(-c2ccccc2)c1 85.2, C-H in C (methane) 104.7
  formed: C-C in CC(=O)CCO 85.7, N-H in Nc1cccc(-c2ccccc2)c1 91.1